Heats of reaction, computed (gas phase, 298.15 K, machine-learned potential, ±0.04 eV)

reaction                                                                                                                    type                                                ΔH (eV)  ΔG (eV)
CC(=O)c1cccc(C(=O)CC(N)=O)c1 + nitric acid, O[N+](=O)[O-] -> CC(=O)c1ccc([N+](=O)[O-])c(C(=O)CC(N)=O)c1 + water, O          nitration of the aromatic ring with nitric acid     -0.975   -0.902
CC(=O)c1cccc(C(=O)CC(N)=O)c1 + chlorine, ClCl -> CC(=O)c1cccc(C(=O)C(Cl)C(N)=O)c1 + hydrogen chloride, Cl                   chlorination of a saturated carbon                  -1.036   -1.003
CC(=O)c1cccc(C(=O)CC(N)=O)c1 + hydroxylamine, NO -> CC(=O)c1cccc(C(CC(N)=O)=NO)c1 + water, O                                oxime formation                                     -0.488   -0.394
CC(=O)c1cccc(C(=O)CC(N)=O)c1 + methanol, CO -> COC(C)(O)c1cccc(C(=O)CC(N)=O)c1                                              addition of methanol to the carbonyl group          -0.302   0.274
CC(=O)c1cccc(C(=O)CCN)c1 + methane, C -> CC(=O)c1cccc(C=O)c1 + CCCN                                                         exchange of groups with methane                     0.445    0.322
CC(=O)c1cccc(C(=O)CCN)c1 + water, O -> CC(=O)c1cccc(C(O)(O)CCN)c1                                                           hydration of the carbonyl group                     -0.278   0.250
CC(=O)c1cccc(C(=O)CCN)c1 + chlorine, ClCl -> CC(=O)c1cccc(C(=O)CC(N)Cl)c1 + hydrogen chloride, Cl                           chlorination of a saturated carbon                  -1.467   -1.418
CC(=O)c1cccc(C(=O)CCN)c1 + methane, C -> CCC(=O)c1cccc(C(C)=O)c1 + methylamine, CN                                          exchange of groups with methane                     0.244    0.139
CC(=O)c1cccc(C(=O)CCO)c1 + chlorine, ClCl -> CC(=O)c1cccc(C(=O)CC(O)Cl)c1 + hydrogen chloride, Cl                           chlorination of a saturated carbon                  -1.431   -1.381
CC(=O)c1cccc(C(=O)CCO)c1 + hydrogen cyanide, C#N -> CC(=O)c1cccc(C(O)(C#N)CCO)c1                                            addition of hydrogen cyanide to the carbonyl group  -0.361   0.136
CC(=O)c1cccc(C(=O)CCO)c1 + chlorine, ClCl -> CC(=O)c1ccc(Cl)c(C(=O)CCO)c1 + hydrogen chloride, Cl                           chlorination of the aromatic ring                   -1.061   -1.034
CC(=O)c1cccc(C(=O)CCO)c1 + chlorine, ClCl -> O=C(CCl)c1cccc(C(=O)CCO)c1 + hydrogen chloride, Cl                             chlorination of a saturated carbon                  -1.026   -0.992
CC(=O)c1cccc(C(=O)CF)c1 + chlorine, ClCl -> O=C(CF)c1cccc(C(=O)CCl)c1 + hydrogen chloride, Cl                               chlorination of a saturated carbon                  -1.043   -1.009
CC(=O)c1cccc(C(=O)CF)c1 + methylamine, CN -> CN=C(C)c1cccc(C(=O)CF)c1 + water, O                                            imine formation with methylamine                    -0.013   0.045
CC(=O)c1cccc(C(=O)CF)c1 + hydroxylamine, NO -> CC(=O)c1cccc(C(CF)=NO)c1 + water, O                                          oxime formation                                     -0.465   -0.398
CC(=O)c1cccc(C(=O)CF)c1 + hydrogen cyanide, C#N -> CC(O)(C#N)c1cccc(C(=O)CF)c1                                              addition of hydrogen cyanide to the carbonyl group  -0.323   0.181
CC(=O)c1cccc(C(=O)CO)c1 + chlorine, ClCl -> O=C(CO)c1cccc(C(=O)CCl)c1 + hydrogen chloride, Cl                               chlorination of a saturated carbon                  -1.029   -0.994
CC(=O)c1cccc(C(=O)CO)c1 + methane, C -> ethane, CC + O=Cc1cccc(C(=O)CO)c1                                                   exchange of groups with methane                     0.397    0.359
CC(=O)c1cccc(C(=O)CO)c1 + hydroxylamine, NO -> CC(=O)c1cccc(C(CO)=NO)c1 + water, O                                          oxime formation                                     -0.321   -0.250
CC(=O)c1cccc(C(=O)CO)c1 + hydrogen, [H][H] -> CC(O)c1cccc(C(=O)CO)c1                                                        hydrogenation of the C=O bond                       -0.545   -0.167
CC(=O)c1cccc(C(=O)CS)c1 + methane, C -> CC(=O)c1cccc(C)c1 + O=CCS                                                           exchange of groups with methane                     0.410    0.262
CC(=O)c1cccc(C(=O)CS)c1 + hydroxylamine, NO -> CC(=NO)c1cccc(C(=O)CS)c1 + water, O                                          oxime formation                                     -0.446   -0.382
CC(=O)c1cccc(C(=O)CS)c1 + chlorine, ClCl -> O=C(CS)c1cccc(C(=O)CCl)c1 + hydrogen chloride, Cl                               chlorination of a saturated carbon                  -1.034   -0.999
CC(=O)c1cccc(C(=O)CS)c1 + chlorine, ClCl -> CC(=O)c1ccc(Cl)c(C(=O)CS)c1 + hydrogen chloride, Cl                             chlorination of the aromatic ring                   -1.108   -1.086
CC(=O)c1cccc(C(=O)Cc2ccccc2)c1 + chlorine, ClCl -> CC(=O)c1ccc(Cl)c(C(=O)Cc2ccccc2)c1 + hydrogen chloride, Cl               chlorination of the aromatic ring                   -1.106   -1.091
CC(=O)c1cccc(C(=O)Cc2ccccc2)c1 + methanol, CO -> COC(C)(O)c1cccc(C(=O)Cc2ccccc2)c1                                          addition of methanol to the carbonyl group          -0.297   0.293
CC(=O)c1cccc(C(=O)Cc2ccccc2)c1 + nitric acid, O[N+](=O)[O-] -> CC(=O)c1cccc(C(=O)Cc2ccc([N+](=O)[O-])cc2)c1 + water, O      nitration of the aromatic ring with nitric acid     -1.323   -1.253
CC(=O)c1cccc(C(=O)Cc2ccccc2)c1 + hydrogen, [H][H] -> CC(O)c1cccc(C(=O)Cc2ccccc2)c1                                          hydrogenation of the C=O bond                       -0.544   -0.163
CC(C)(C)CC(=O)c1cccc(C#N)c1 + nitric acid, O[N+](=O)[O-] -> CC(C)(C)CC(=O)c1cccc(C#N)c1[N+](=O)[O-] + water, O              nitration of the aromatic ring with nitric acid     -0.823   -0.749
CC(C)(C)CC(=O)c1cccc(C#N)c1 + methanol, CO -> COC(O)(CC(C)(C)C)c1cccc(C#N)c1                                                addition of methanol to the carbonyl group          -0.266   0.320
CC(C)(C)CC(=O)c1cccc(C#N)c1 + chlorine, ClCl -> CC(C)(C)C(Cl)C(=O)c1cccc(C#N)c1 + hydrogen chloride, Cl                     chlorination of a saturated carbon                  -1.145   -1.105
CC(C)(C)CC(=O)c1cccc(C#N)c1 + water, O -> CC(C)(C)CC(O)(O)c1cccc(C#N)c1                                                     hydration of the carbonyl group                     -0.081   0.444
CC(C)(C)CC(=O)c1cccc(C(F)(F)F)c1 + chlorine, ClCl -> CC(C)(C)CC(=O)c1ccc(Cl)c(C(F)(F)F)c1 + hydrogen chloride, Cl           chlorination of the aromatic ring                   -1.132   -1.099
CC(C)(C)CC(=O)c1cccc(C(F)(F)F)c1 + methanol, CO -> COC(O)(CC(C)(C)C)c1cccc(C(F)(F)F)c1                                      addition of methanol to the carbonyl group          -0.186   0.408
CC(C)(C)CC(=O)c1cccc(C(F)(F)F)c1 + chlorine, ClCl -> CC(C)(C)CC(=O)c1cccc(C(F)(F)F)c1Cl + hydrogen chloride, Cl             chlorination of the aromatic ring                   -0.948   -0.912
CC(C)(C)CC(=O)c1cccc(C(F)(F)F)c1 + nitric acid, O[N+](=O)[O-] -> CC(C)(C)CC(=O)c1ccc([N+](=O)[O-])c(C(F)(F)F)c1 + water, O  nitration of the aromatic ring with nitric acid     -0.917   -0.845
CC(C)(C)CC(=O)c1cccc(C(N)=O)c1 + chlorine, ClCl -> CC(C)(C)CC(=O)c1cc(C(N)=O)ccc1Cl + hydrogen chloride, Cl                 chlorination of the aromatic ring                   -1.095   -1.069
CC(C)(C)CC(=O)c1cccc(C(N)=O)c1 + methanol, CO -> COC(O)(CC(C)(C)C)c1cccc(C(N)=O)c1                                          addition of methanol to the carbonyl group          -0.206   0.379
CC(C)(C)CC(=O)c1cccc(C(N)=O)c1 + nitric acid, O[N+](=O)[O-] -> CC(C)(C)CC(=O)c1cc(C(N)=O)cc([N+](=O)[O-])c1 + water, O      nitration of the aromatic ring with nitric acid     -1.238   -1.163
CC(C)(C)CC(=O)c1cccc(C(N)=O)c1 + methane, C -> CC(C)(C)CC=O + Cc1cccc(C(N)=O)c1                                             exchange of groups with methane                     0.438    0.284
CC(C)(C)CC(=O)c1cccc(C2CC2)c1 + hydroxylamine, NO -> CC(C)(C)CC(=NO)c1cccc(C2CC2)c1 + water, O                              oxime formation                                     -0.440   -0.354
CC(C)(C)CC(=O)c1cccc(C2CC2)c1 + hydrogen cyanide, C#N -> CC(C)(C)CC(O)(C#N)c1cccc(C2CC2)c1                                  addition of hydrogen cyanide to the carbonyl group  -0.237   0.267
CC(C)(C)CC(=O)c1cccc(C2CC2)c1 + nitric acid, O[N+](=O)[O-] -> CC(C)(C)CC(=O)c1cc(C2CC2)ccc1[N+](=O)[O-] + water, O          nitration of the aromatic ring with nitric acid     -1.134   -1.060
CC(C)(C)CC(=O)c1cccc(C2CC2)c1 + water, O -> CC(C)(C)CC(O)(O)c1cccc(C2CC2)c1                                                 hydration of the carbonyl group                     -0.047   0.479
CC(C)(C)CC(=O)c1cccc(C=O)c1 + hydroxylamine, NO -> CC(C)(C)CC(=O)c1cccc(C=NO)c1 + water, O                                  oxime formation                                     -0.549   -0.494
CC(C)(C)CC(=O)c1cccc(C=O)c1 + methylamine, CN -> CN=C(CC(C)(C)C)c1cccc(C=O)c1 + water, O                                    imine formation with methylamine                    -0.010   0.065
CC(C)(C)CC(=O)c1cccc(C=O)c1 + chlorine, ClCl -> CC(C)(CCl)CC(=O)c1cccc(C=O)c1 + hydrogen chloride, Cl                       chlorination of a saturated carbon                  -1.282   -1.243
CC(C)(C)CC(=O)c1cccc(C=O)c1 + chlorine, ClCl -> CC(C)(C)C(Cl)C(=O)c1cccc(C=O)c1 + hydrogen chloride, Cl                     chlorination of a saturated carbon                  -1.148   -1.111